## Computed bond strengths of C#CNC(N)=S (gas phase, 298.15 K, machine-learned potential, ±0.4 kcal/mol)

| bond | radicals formed | bond dissociation enthalpy (kcal/mol) |
| --- | --- | --- |
| C-N | C#C[NH] + N[C]=S | 75.7 |
| N-H | C#C[N]C(N)=S + hydrogen atom ([H]) | 91.3 |
| C-N | C#CN[C]=S + amino radical ([NH2]) | 98.9 |
| N-H | C#CNC([NH])=S + hydrogen atom ([H]) | 99.4 |
| C-N | [C]#C + [NH]C(N)=S | 112.7 |
| C-H | [C]#CNC(N)=S + hydrogen atom ([H]) | 119.8 |